Calculated conformers of NC(=O)[C@H]1C(=O)OC[C@@H]1O (gas phase, atoms numbered as in the SMILES, hydrogens last, ±0.1 kcal/mol):

{"conformer": "1", "shape": "H11-N1-C2-O3 3°; N1-C2-C4-C5 29°; C8-C9-O10-H17 -176°; hydrogen bond N1-H···O6 2.06 Å", "energy_above_the_lowest_kcal_per_mol": 0.00}
{"conformer": "2", "shape": "H11-N1-C2-O3 170°; N1-C2-C4-C5 49°; C8-C9-O10-H17 173°; hydrogen bond N1-H···O6 2.19 Å", "energy_above_the_lowest_kcal_per_mol": 3.44}
{"conformer": "3", "shape": "H11-N1-C2-O3 167°; N1-C2-C4-C5 55°; C8-C9-O10-H17 73°; hydrogen bond N1-H···O6 2.25 Å", "energy_above_the_lowest_kcal_per_mol": 3.49}